# Bond dissociation enthalpy by substituent, computed (isolated molecules, 298.15 K, ±0.5 kcal/mol)

substituent	molecule	product	bond dissociation enthalpy (kcal/mol)
amino	NCCOC(=O)C(N)N	NCC[O] + NC(N)[C]=O	99.3
acetoxy	CC(=O)OC(N)C(=O)OCCN	CC(=O)OC(N)[C]=O + NCC[O]	102.2
H	NCCOC(=O)CN	NCC[O] + NC[C]=O	99.4
methylthio	CSC(N)C(=O)OCCN	CSC(N)[C]=O + NCC[O]	100.5
carbamoyl	NCCOC(=O)C(N)C(N)=O	NCC[O] + NC(=O)C(N)[C]=O	103.5
trifluoromethyl	NCCOC(=O)C(N)C(F)(F)F	NCC[O] + NC([C]=O)C(F)(F)F	101.1
formyl	NCCOC(=O)C(N)C=O	NCC[O] + NC([C]=O)C=O	100.8
methoxycarbonyl	COC(=O)C(N)C(=O)OCCN	COC(=O)C(N)[C]=O + NCC[O]	98.9
fluoro	NCCOC(=O)C(N)F	NCC[O] + NC(F)[C]=O	100.6
methyl	CC(N)C(=O)OCCN	CC(N)[C]=O + NCC[O]	98.9
nitro	NCCOC(=O)C(N)[N+](=O)[O-]	NCC[O] + NC([C]=O)[N+](=O)[O-]	102.1
cyano	N#CC(N)C(=O)OCCN	N#CC(N)[C]=O + NCC[O]	101.4

substituent	molecule	product	bond dissociation enthalpy (kcal/mol)
ethynyl	C#Cc1c[nH]c(C(=O)OC)n1	C#Cc1[c][nH]c(C(=O)OC)n1 + [H]	121.3
trifluoromethyl	COC(=O)c1nc(C(F)(F)F)c[nH]1	COC(=O)c1nc(C(F)(F)F)[c][nH]1 + [H]	122.0
cyclopropyl	COC(=O)c1nc(C2CC2)c[nH]1	COC(=O)c1nc(C2CC2)[c][nH]1 + [H]	120.1
fluoro	COC(=O)c1nc(F)c[nH]1	COC(=O)c1nc(F)[c][nH]1 + [H]	122.5
ethyl	CCc1c[nH]c(C(=O)OC)n1	CCc1[c][nH]c(C(=O)OC)n1 + [H]	120.3
mercapto	COC(=O)c1nc(S)c[nH]1	COC(=O)c1nc(S)[c][nH]1 + [H]	121.3
cyano	COC(=O)c1nc(C#N)c[nH]1	COC(=O)c1nc(C#N)[c][nH]1 + [H]	121.9
hydroxy	COC(=O)c1nc(O)c[nH]1	COC(=O)c1nc(O)[c][nH]1 + [H]	122.3
H	COC(=O)c1ncc[nH]1	COC(=O)c1nc[c][nH]1 + [H]	120.4
benzyl	COC(=O)c1nc(Cc2ccccc2)c[nH]1	COC(=O)c1nc(Cc2ccccc2)[c][nH]1 + [H]	120.9
carbamoyl	COC(=O)c1nc(C(N)=O)c[nH]1	COC(=O)c1nc(C(N)=O)[c][nH]1 + [H]	122.3
methylthio	COC(=O)c1nc(SC)c[nH]1	COC(=O)c1nc(SC)[c][nH]1 + [H]	121.4

substituent	molecule	product	bond dissociation enthalpy (kcal/mol)
hydroxy	O=C(O)CC(F)(F)F	O=[C]O + [CH2]C(F)(F)F	91.4
ethyl	CCC(=O)CC(F)(F)F	CC[C]=O + [CH2]C(F)(F)F	83.5
allyl	C=CCC(=O)CC(F)(F)F	C=CC[C]=O + [CH2]C(F)(F)F	83.1
tert-butyl	CC(C)(C)C(=O)CC(F)(F)F	CC(C)(C)[C]=O + [CH2]C(F)(F)F	81.5
aminomethyl	NCC(=O)CC(F)(F)F	NC[C]=O + [CH2]C(F)(F)F	82.8
propargyl	C#CCC(=O)CC(F)(F)F	C#CC[C]=O + [CH2]C(F)(F)F	84.3
fluoromethyl	O=C(CF)CC(F)(F)F	O=[C]CF + [CH2]C(F)(F)F	84.2
H	O=CCC(F)(F)F	[CH]=O + [CH2]C(F)(F)F	83.1
cyanomethyl	N#CCC(=O)CC(F)(F)F	N#CC[C]=O + [CH2]C(F)(F)F	84.7
4-(trifluoromethyl)phenyl	O=C(CC(F)(F)F)c1ccc(C(F)(F)F)cc1	O=[C]c1ccc(C(F)(F)F)cc1 + [CH2]C(F)(F)F	83.1
carboxy	O=C(O)C(=O)CC(F)(F)F	O=[C]C(=O)O + [CH2]C(F)(F)F	85.9
mercapto	O=C(S)CC(F)(F)F	O=[C]S + [CH2]C(F)(F)F	79.0